Computed geometry and vibrations (gas phase, Å, at the energy minimum)

**C=C(C)[C@@H]1CC[C@H](N(C)C)C1=O, C10H17NO**

Vibrational wavenumbers, cm⁻¹: 36, 67, 89, 155, 170, 193, 205, 240, 242, 283, 314, 359, 368, 385, 437, 449, 481, 532, 596, 621, 658, 715, 777, 846, 878, 909, 914, 940, 972, 996, 1016, 1055, 1070, 1072, 1083, 1119, 1127, 1142, 1178, 1194, 1200, 1218, 1255, 1268, 1302, 1320, 1332, 1342, 1362, 1390, 1416, 1443, 1449, 1471, 1485, 1487, 1497, 1501, 1505, 1513, 1518, 1531, 1696, 1781, 2983, 3000, 3016, 3035, 3047, 3060, 3074, 3078, 3083, 3103, 3113, 3113, 3123, 3129, 3134, 3154, 3240
Zero-point energy: 6.983 eV
Entropy at 298.15 K (vibrations below 60 cm^-1 counted as 60): 459.7 J/(mol K)
Rotational constants (GHz): 1.450, 0.710, 0.642

29
C10H17NO
C -1.945 1.907 0.192
C -1.990 0.702 -0.382
C -2.515 0.510 -1.774
C -1.516 -0.564 0.302
C -1.168 -0.440 1.788
C 0.304 -0.011 1.825
C 0.949 -0.813 0.696
N 2.198 -0.275 0.193
C 2.028 0.899 -0.650
C 3.015 -1.274 -0.483
C -0.184 -0.990 -0.329
O -0.035 -1.390 -1.459
H -2.298 2.778 -0.342
H -1.575 2.062 1.195
H -3.391 -0.141 -1.760
H -2.796 1.461 -2.220
H -1.770 0.024 -2.403
H -2.251 -1.347 0.104
H -1.829 0.243 2.317
H -1.270 -1.420 2.258
H 0.400 1.054 1.621
H 0.781 -0.210 2.781
H 1.154 -1.822 1.070
H 1.583 0.663 -1.625
H 3.003 1.353 -0.818
H 1.396 1.633 -0.153
H 3.172 -2.123 0.180
H 2.567 -1.633 -1.416
H 3.986 -0.835 -0.710

**C=C(C)[C@@H]1CC[C@@H](O)C1=O, C8H12O2**

Vibrational wavenumbers, cm⁻¹: 42, 50, 168, 186, 198, 254, 295, 347, 375, 385, 431, 504, 517, 545, 578, 690, 737, 787, 878, 897, 913, 941, 969, 994, 1023, 1034, 1070, 1108, 1129, 1161, 1202, 1204, 1251, 1265, 1293, 1319, 1323, 1369, 1390, 1416, 1422, 1454, 1485, 1501, 1505, 1512, 1700, 1795, 2957, 2996, 3035, 3057, 3065, 3105, 3125, 3132, 3137, 3158, 3245, 3750
Zero-point energy: 5.107 eV
Entropy at 298.15 K (vibrations below 60 cm^-1 counted as 60): 410.1 J/(mol K)
Rotational constants (GHz): 2.316, 0.996, 0.763

22
C8H12O2
C 2.427 -0.631 0.256
C 1.278 -0.453 0.913
C 1.244 -0.221 2.395
C -0.065 -0.499 0.231
C -0.129 -0.877 -1.254
C -1.420 -0.221 -1.762
C -1.347 1.148 -1.107
O -2.541 1.875 -1.079
C -0.840 0.818 0.285
O -1.124 1.475 1.258
H 3.367 -0.601 0.788
H 2.469 -0.820 -0.805
H 0.672 -1.009 2.889
H 0.750 0.720 2.630
H 2.250 -0.213 2.809
H -0.698 -1.196 0.797
H 0.718 -0.446 -1.788
H -0.105 -1.953 -1.408
H -1.480 -0.172 -2.846
H -2.301 -0.747 -1.389
H -0.548 1.724 -1.601
H -2.577 2.301 -0.213